## Computed electron affinities of radicals (isolated molecules, 298.15 K, ±0.4 kcal/mol)

| radical | anion | electron affinity (kcal/mol) |
| --- | --- | --- |
| CSCO[O] | CSCO[O-] | 37.6 |
| CC([NH])(C#N)CCl | CC([NH-])(C#N)CCl | 50.7 |
| [S]C1CCC(Cl)CC1 | [S-]C1CCC(Cl)CC1 | 54.2 |